Calculated isomers (gas phase, 298.15 K, machine-learned potential, ±0.9 kJ/mol):

C4H9NO4:

| isomer | relative enthalpy (kJ/mol) |
| --- | --- |
| NC[C@H](O)[C@H](O)C(=O)O | 0.0 |
| NC[C@H](O)[C@@H](O)C(=O)O | 1.6 |

C13H25N3O3S:

| isomer | relative enthalpy (kJ/mol) |
| --- | --- |
| C[C@@H](C(N)=O)[C@]12CCN[C@H]1CC[C@@H]([C@@H](C)S(N)(=O)=O)C2 | 0.0 |
| C[C@H](C(N)=O)[C@@]12CCN[C@@H]1CC[C@@H]([C@@H](C)S(N)(=O)=O)C2 | 14.1 |
| C[C@H](C(N)=O)[C@@]12CCN[C@H]1CC[C@H]([C@@H](C)S(N)(=O)=O)C2 | 22.1 |
| C[C@H](C(N)=O)[C@@]12CCN[C@H]1CC[C@@H]([C@@H](C)S(N)(=O)=O)C2 | 51.6 |

C4H5BN4O3:

| isomer | relative enthalpy (kJ/mol) |
| --- | --- |
| O/N=C\c1cc(B(O)O)nnn1 | 0.0 |
| O/N=C/c1cc(B(O)O)nnn1 | 20.3 |